Bonds broken and formed (computed, isolated molecules, 298.15 K, bond dissociation enthalpies in kJ/mol, ±2 kJ/mol)

O=P(O)(O)c1ccc(C(F)(F)F)o1 + CCl → CC(F)(F)F + O=P(O)(O)c1ccc(Cl)o1; broken C-C in O=P(O)(O)c1ccc(C(F)(F)F)o1 478, C-Cl in CCl 350; formed C-C in CC(F)(F)F 430, C-Cl in O=P(O)(O)c1ccc(Cl)o1 422; ΔH 828 - 852 = -24 kJ/mol

COC(=O)Cc1ccccc1 + O → O=C(O)Cc1ccccc1 + CO; broken C-O in COC(=O)Cc1ccccc1 419, O-H in O 496; formed C-O in O=C(O)Cc1ccccc1 455, O-H in CO 438; ΔH 915 - 893 = 22 kJ/mol

CSN1CCC(S)C1 + N → CSN + SC1CCNC1; broken S-N in CSN1CCC(S)C1 243, N-H in N 449; formed S-N in CSN 281, N-H in SC1CCNC1 385; ΔH 692 - 666 = 26 kJ/mol

O=C(NCBr)NC[N+](=O)[O-] + S → O=C(NCS)NCBr + O=[NH+][O-]; broken C-N in O=C(NCBr)NC[N+](=O)[O-] 237, S-H in S 380; formed C-S in O=C(NCS)NCBr 294, N-H in O=[NH+][O-] 294; ΔH 617 - 588 = 29 kJ/mol